# Computed conformers (isolated molecules, atoms numbered as in the SMILES, hydrogens last, ±0.4 kJ/mol)

## C[Si](C)(C)C[C@H](C#N)c1ccc(N)cc1

{"conformer": "1", "shape": "C1-Si2-C5-C6 47°; Si2-C5-C6-C7 -177°; C5-C6-C9-C10 -114°; C11-C12-N13-H30 -26°", "delta_e_kj_per_mol": 0.0}
{"conformer": "2", "shape": "C1-Si2-C5-C6 -169°; Si2-C5-C6-C7 72°; C5-C6-C9-C10 -67°; C11-C12-N13-H30 27°", "delta_e_kj_per_mol": 1.2}
{"conformer": "3", "shape": "C1-Si2-C5-C6 -38°; Si2-C5-C6-C7 -57°; C5-C6-C9-C10 -87°; C11-C12-N13-H30 -156°", "delta_e_kj_per_mol": 2.6}

## Cc1ccc([C@H](C#N)CC(=O)O)cc1

{"conformer": "1", "shape": "C4-C5-C6-C7 -141°; C5-C6-C9-C10 -72°; C6-C9-C10-O11 -26°; C9-C10-O12-H23 177°", "delta_e_kj_per_mol": 0.0}
{"conformer": "2", "shape": "C4-C5-C6-C7 -153°; C5-C6-C9-C10 -169°; C6-C9-C10-O11 20°; C9-C10-O12-H23 -178°", "delta_e_kj_per_mol": 2.9}
{"conformer": "3", "shape": "C4-C5-C6-C7 -136°; C5-C6-C9-C10 -60°; C6-C9-C10-O11 130°; C9-C10-O12-H23 -179°", "delta_e_kj_per_mol": 5.3}
{"conformer": "4", "shape": "C4-C5-C6-C7 -149°; C5-C6-C9-C10 -178°; C6-C9-C10-O11 -141°; C9-C10-O12-H23 180°", "delta_e_kj_per_mol": 6.9}
{"conformer": "5", "shape": "C4-C5-C6-C7 -156°; C5-C6-C9-C10 65°; C6-C9-C10-O11 10°; C9-C10-O12-H23 -178°", "delta_e_kj_per_mol": 8.2}

## Cc1ccc([C@H](C#N)CC2CCC2)cc1

{"conformer": "1", "shape": "C4-C5-C6-C7 -151°; C5-C6-C9-C10 -175°; C6-C9-C10-C11 169°", "delta_e_kj_per_mol": 0.0}
{"conformer": "2", "shape": "C4-C5-C6-C7 -133°; C5-C6-C9-C10 -61°; C6-C9-C10-C11 -170°", "delta_e_kj_per_mol": 0.4}
{"conformer": "3", "shape": "C4-C5-C6-C7 16°; C5-C6-C9-C10 60°; C6-C9-C10-C11 -78°", "delta_e_kj_per_mol": 1.1}
{"conformer": "4", "shape": "C4-C5-C6-C7 52°; C5-C6-C9-C10 -59°; C6-C9-C10-C11 -175°", "delta_e_kj_per_mol": 2.3}
{"conformer": "5", "shape": "C4-C5-C6-C7 -147°; C5-C6-C9-C10 -176°; C6-C9-C10-C11 -77°", "delta_e_kj_per_mol": 2.8}